## Tautomeric equilibria, computed (isolated molecules, 298.15 K, from a machine-learned potential, ±0.6 kcal/mol)

{"tautomer_a": "CC(C)C1CCC(O)=C(Cc2ccccc2)C1", "tautomer_b": "CC(C)C1CCC(=O)C(Cc2ccccc2)C1", "delta_h_a_to_b_kcal_per_mol": -9.2, "delta_g_a_to_b_kcal_per_mol": -9.1, "b_at_equilibrium": ">99"}
{"tautomer_a": "CC(C)C1CC=C(O)C(Cc2ccccc2)C1", "tautomer_b": "CC(C)C1CCC(=O)C(Cc2ccccc2)C1", "delta_h_a_to_b_kcal_per_mol": -10.5, "delta_g_a_to_b_kcal_per_mol": -10.6, "b_at_equilibrium": ">99"}
{"tautomer_a": "CC(C)C1CC=C(O)C(F)C1", "tautomer_b": "CC(C)C1CCC(=O)C(F)C1", "delta_h_a_to_b_kcal_per_mol": -7.0, "delta_g_a_to_b_kcal_per_mol": -7.1, "b_at_equilibrium": ">99"}
{"tautomer_a": "CC(C)C1CCC(O)=C(F)C1", "tautomer_b": "CC(C)C1CCC(=O)C(F)C1", "delta_h_a_to_b_kcal_per_mol": -6.5, "delta_g_a_to_b_kcal_per_mol": -6.5, "b_at_equilibrium": ">99"}